## Computed interaction energies (isolated molecules, molecules kept rigid in the shapes that they have in contact, zero with the same shapes far apart, ±0.1 kcal/mol)

### CC#C[C@@H](O)S and c1ccoc1 (furan), S···C

| distance (Å) | energy (kcal/mol) |
| --- | --- |
| 3.48 | -3.4 |
| 3.68 | -5.0 |
| 3.88 | -5.4 |
| 4.08 | -5.2 |
| 4.28 | -4.6 |
| 4.58 | -3.7 |
| 4.88 | -2.8 |
| 5.38 | -1.8 |
| 5.88 | -1.1 |
| 6.88 | -0.5 |
| 7.88 | -0.2 |
| 9.88 | -0.1 |

### [SiH3]C1=NCCO1 and C=O (formaldehyde), N···C

| distance (Å) | energy (kcal/mol) |
| --- | --- |
| 2.40 | -2.2 |
| 2.60 | -4.1 |
| 2.80 | -4.5 |
| 3.00 | -4.3 |
| 3.20 | -3.8 |
| 3.50 | -2.9 |
| 3.80 | -2.2 |
| 4.30 | -1.4 |
| 4.80 | -0.9 |
| 5.80 | -0.4 |
| 6.80 | -0.3 |
| 8.80 | -0.1 |

### NCP and c1ccoc1 (furan), P···C

| distance (Å) | energy (kcal/mol) |
| --- | --- |
| 3.61 | -2.4 |
| 3.81 | -3.7 |
| 4.01 | -3.9 |
| 4.21 | -3.7 |
| 4.41 | -3.3 |
| 4.71 | -2.6 |
| 5.01 | -2.0 |
| 5.51 | -1.2 |
| 6.01 | -0.7 |
| 7.01 | -0.3 |
| 8.01 | -0.1 |
| 10.01 | 0.0 |

### O=C(Br)CCCl and Nc1ccccc1 (aniline), Br···C

| distance (Å) | energy (kcal/mol) |
| --- | --- |
| 3.44 | -5.2 |
| 3.64 | -7.8 |
| 3.84 | -8.4 |
| 4.04 | -8.0 |
| 4.24 | -7.2 |
| 4.54 | -5.8 |
| 4.84 | -4.6 |
| 5.34 | -3.1 |
| 5.84 | -2.1 |
| 6.84 | -1.0 |
| 7.84 | -0.6 |
| 9.84 | -0.2 |

### C=NC[C@@H]1CO1 and Fc1ccccc1 (fluorobenzene), O···C

| distance (Å) | energy (kcal/mol) |
| --- | --- |
| 2.90 | -2.6 |
| 3.10 | -4.5 |
| 3.30 | -5.0 |
| 3.50 | -4.7 |
| 3.70 | -4.2 |
| 4.00 | -3.4 |
| 4.30 | -2.7 |
| 4.80 | -1.7 |
| 5.30 | -1.1 |
| 6.30 | -0.5 |
| 7.30 | -0.3 |
| 9.30 | -0.1 |

### CC (ethane) and c1ccoc1 (furan), C···O

| distance (Å) | energy (kcal/mol) |
| --- | --- |
| 3.00 | -0.5 |
| 3.20 | -1.7 |
| 3.40 | -1.9 |
| 3.60 | -1.8 |
| 3.80 | -1.5 |
| 4.10 | -1.1 |
| 4.40 | -0.8 |
| 4.90 | -0.4 |
| 5.40 | -0.2 |
| 6.40 | -0.1 |
| 7.40 | 0.0 |
| 9.40 | 0.0 |